Heats of reaction, calculated (isolated molecules, 298.15 K, machine-learned potential, ±3 kJ/mol):

reaction                                                                               type                                             heat of reaction (kJ/mol)  Gibbs energy of reaction (kJ/mol)
O=C(C=CCO)CCO + C → CCC(=O)C=CCO + CO                                                  exchange of groups with methane                  32.0                       21.2
O=C(C=CCO)CCO + ClCl → O=C(C=CCO)C(Cl)CO + Cl                                          chlorination of a saturated carbon               -116.1                     -112.6
O=C(C=CCO)CCO + C → CCCO + O=CC=CCO                                                    exchange of groups with methane                  45.7                       35.5
O=C(C=CCO)CCO → C=CC(=O)C=CCO + O                                                      loss of water                                    46.2                       -2.0
O=C(C=CCO)CCO + BrBr → O=C(CCO)C(Br)C(Br)CO                                            addition of bromine to the C=C bond              -106.4                     -55.5
O=C(C=CCO)CCO + NO → OCC=CC(CCO)=NO + O                                                oxime formation                                  -37.6                      -31.5
O=C(C=CCO)CCO + Cl → O=C(CCO)CC(Cl)CO                                                  addition of hydrogen chloride to the C=C bond    -62.5                      -15.8
O=C(C=CCO)CCO → O=CC=CC(=O)CCO + [H][H]                                                loss of hydrogen from the alcohol                77.4                       40.5
CC(C)c1ccc(S(C)(=O)=O)o1 + ClCl → CC(C)c1oc(S(C)(=O)=O)cc1Cl + Cl                      chlorination of the aromatic ring                -107.9                     -106.6
CC(C)c1ccc(S(C)(=O)=O)o1 + C → CCC + Cc1ccc(S(C)(=O)=O)o1                              exchange of groups with methane                  17.4                       8.1
CC(C)c1ccc(S(C)(=O)=O)o1 + O[N+](=O)[O-] → CC(C)c1cc([N+](=O)[O-])c(S(C)(=O)=O)o1 + O  nitration of the aromatic ring with nitric acid  -90.6                      -83.1
CC(C)c1ccc(S(C)(=O)=O)o1 + ClCl → CC(C)c1ccc(S(=O)(=O)CCl)o1 + Cl                      chlorination of a saturated carbon               -96.5                      -93.5
CC(C)c1ccc(S(C)(=O)=O)o1 + ClCl → CC(CCl)c1ccc(S(C)(=O)=O)o1 + Cl                      chlorination of a saturated carbon               -118.0                     -114.2
CC(C)c1ccc(S(C)(=O)=O)o1 + ClCl → CC(C)c1cc(Cl)c(S(C)(=O)=O)o1 + Cl                    chlorination of the aromatic ring                -99.5                      -96.9
CC(C)c1ccc(S(C)(=O)=O)o1 + C → CC + CCc1ccc(S(C)(=O)=O)o1                              exchange of groups with methane                  17.9                       12.3
CC(C)c1ccc(S(C)(=O)=O)o1 + O[N+](=O)[O-] → CC(C)c1oc(S(C)(=O)=O)cc1[N+](=O)[O-] + O    nitration of the aromatic ring with nitric acid  -107.6                     -101.5
CP(CBr)n1cnnc1 + ClCl → ClCP(CBr)n1cnnc1 + Cl                                          chlorination of a saturated carbon               -102.2                     -99.8
CP(CBr)n1cnnc1 + N → CP(CN)n1cnnc1 + Br                                                exchange of bromine for amino                    18.3                       20.3
CP(CBr)n1cnnc1 + Cl → CP(CCl)n1cnnc1 + Br                                              exchange of bromine for chlorine                 11.3                       10.8
CP(CBr)n1cnnc1 + ClCl → CP(C(Cl)Br)n1cnnc1 + Cl                                        chlorination of a saturated carbon               -103.0                     -100.3
CP(CBr)n1cnnc1 + ClCl → CP(CBr)n1cnnc1Cl + Cl                                          chlorination of the aromatic ring                -107.8                     -104.0
CP(CBr)n1cnnc1 + O[N+](=O)[O-] → CP(CBr)n1cnnc1[N+](=O)[O-] + O                        nitration of the aromatic ring with nitric acid  -89.6                      -80.2
NCc1cccc(OCc2ccccc2)c1 + ClCl → NCc1cccc(OCc2cccc(Cl)c2)c1 + Cl                        chlorination of the aromatic ring                -123.1                     -119.6
NCc1cccc(OCc2ccccc2)c1 + ClCl → NCc1cccc(OCc2ccccc2)c1Cl + Cl                          chlorination of the aromatic ring                -118.2                     -113.8
NCc1cccc(OCc2ccccc2)c1 + O[N+](=O)[O-] → NCc1cccc(OCc2ccc([N+](=O)[O-])cc2)c1 + O      nitration of the aromatic ring with nitric acid  -128.7                     -121.7
NCc1cccc(OCc2ccccc2)c1 + ClCl → NCc1cccc(OC(Cl)c2ccccc2)c1 + Cl                        chlorination of a saturated carbon               -128.0                     -126.7
NCc1cccc(OCc2ccccc2)c1 + C → COc1cccc(CN)c1 + Cc1ccccc1                                exchange of groups with methane                  19.1                       4.0
NCc1cccc(OCc2ccccc2)c1 + C → CN + Cc1cccc(OCc2ccccc2)c1                                exchange of groups with methane                  18.9                       8.1
NCc1cccc(OCc2ccccc2)c1 + ClCl → NC(Cl)c1cccc(OCc2ccccc2)c1 + Cl                        chlorination of a saturated carbon               -140.5                     -135.3
NCc1cccc(OCc2ccccc2)c1 + O[N+](=O)[O-] → NCc1cc(OCc2ccccc2)cc([N+](=O)[O-])c1 + O      nitration of the aromatic ring with nitric acid  -129.1                     -122.2